# Computed dissociation curves (isolated molecules, molecules kept rigid in the shapes that they have in contact, zero with the same shapes far apart, ±0.4 kJ/mol)

## N=C/C=C/S and O=c1cccc[nH]1, N···H

distance (Å),energy (kJ/mol)
1.54,-20.1
1.74,-44.9
1.94,-50.4
2.14,-47.4
2.34,-41.4
2.64,-31.6
2.94,-23.4
3.44,-14.2
3.94,-8.8
4.94,-3.8
5.94,-1.8
7.94,-0.7

## N[C@@H](O)CCCl and COC, H···O

distance (Å),energy (kJ/mol)
1.70,-13.6
1.90,-24.7
2.10,-27.2
2.30,-25.7
2.50,-22.8
2.80,-17.8
3.10,-13.5
3.60,-8.3
4.10,-5.1
5.10,-2.2
6.10,-1.0
8.10,-0.4

## O=C(O)N1CC1 and ClC(Cl)Cl, C···Cl

distance (Å),energy (kJ/mol)
3.11,-13.4
3.31,-26.2
3.51,-29.1
3.71,-27.4
3.91,-24.0
4.21,-18.3
4.51,-13.5
5.01,-8.0
5.51,-4.8
6.51,-1.9
7.51,-0.9
9.51,-0.3

## N#CC[C@@H]1C=N1 and F, N···H

distance (Å),energy (kJ/mol)
1.41,-10.2
1.61,-32.7
1.81,-37.4
2.01,-34.9
2.21,-30.3
2.51,-23.2
2.81,-17.5
3.31,-11.2
3.81,-7.5
4.81,-3.8
5.81,-2.2
7.81,-1.0